## Calculated proton affinities (gas phase, 298.15 K, ±1.8 kJ/mol)

### CC#CCBC#N

| ion formed | atom | proton affinity (kJ/mol) |
| --- | --- | --- |
| CC#CCBC#[NH+] | N | 779.5 |

### CC#CCBCC#N

| ion formed | atom | proton affinity (kJ/mol) |
| --- | --- | --- |
| CC#CCBCC#[NH+] | N | 811.2 |

### CC(=O)BCF

| ion formed | atom | proton affinity (kJ/mol) |
| --- | --- | --- |
| CC(=[OH+])BCF | O | 789.4 |